Computed bond lengths and angles of C#CN1CC[C@@H]2CC[C@H]3CCCC[C@@H]3C[C@@H]2C1 (gas phase, atoms numbered as in the SMILES, hydrogens last)

| bond | length (Å) |
| --- | --- |
| C1#C2 | 1.208 |
| C2-N3 | 1.349 |
| N3-C4 | 1.465 |
| C4-C5 | 1.516 |
| C5-C6 | 1.529 |
| C6-C7 | 1.534 |
| C7-C8 | 1.530 |
| C8-C9 | 1.532 |
| C9-C10 | 1.529 |
| C10-C11 | 1.524 |
| C11-C12 | 1.523 |
| C12-C13 | 1.523 |
| C13-C14 | 1.529 |
| C14-C15 | 1.529 |
| C15-C16 | 1.533 |
| C16-C17 | 1.524 |
| C17-N3 | 1.464 |
| C16-C6 | 1.534 |
| C14-C9 | 1.534 |

| angle | value (degrees) |
| --- | --- |
| C1-C2-N3 | 179.1 |
| C2-N3-C4 | 114.5 |
| C2-N3-C17 | 114.5 |
| C4-N3-C17 | 111.9 |
| N3-C4-C5 | 109.1 |
| C4-C5-C6 | 112.6 |
| C5-C6-C7 | 109.4 |
| C5-C6-C16 | 111.0 |
| C7-C6-C16 | 114.0 |
| C6-C7-C8 | 116.9 |
| C7-C8-C9 | 114.1 |
| C8-C9-C10 | 110.6 |
| C8-C9-C14 | 114.9 |
| C10-C9-C14 | 109.9 |